**Acidities of C#CCC(=O)N(C)CO (computed, gas phase, 298.15 K, ±0.02 eV)**

ion formed,atom,deprotonation enthalpy (eV)
C#C[CH-]C(=O)N(C)CO,C,15.151
C#CCC(=O)N(C)C[O-],O,15.486
[C-]#CCC(=O)N(C)CO,C,16.021